Calculated reaction enthalpies from bond strengths (isolated molecules, 298.15 K, bond dissociation enthalpies in kJ/mol, ±3 kJ/mol)

CC(C)(C)C(O)C(=O)OCc1ccccc1 + hydrogen, [H][H] -> CC(C)C(O)C(=O)OCc1ccccc1 + methane, C; broken C-C in CC(C)(C)C(O)C(=O)OCc1ccccc1 367.0, H-H in hydrogen, [H][H] 435.4; formed C-H in CC(C)C(O)C(=O)OCc1ccccc1 412.4, C-H in methane, C 438.0; ΔH 802.4 - 850.4 = -48.0 kJ/mol